## Calculated electron affinities of radicals (isolated molecules, 298.15 K, ±0.6 kcal/mol)

radical: anion, electron affinity (kcal/mol)
- [O]C(=O)C1CCN(C2CC2)CC1: O=C([O-])C1CCN(C2CC2)CC1, 80.3
- O=C(O)[C]1CCN(C2CC2)CC1: O=C(O)[C-]1CCN(C2CC2)CC1, 37.9
- [NH]c1ccc(CC(=S)OCCCl)cc1: [NH-]c1ccc(CC(=S)OCCCl)cc1, 45.8
- CC(C)(C)C1=N[N]C(C(F)(F)F)=C1: CC(C)(C)c1cc(C(F)(F)F)[n-]n1, 81.1